Geometry, calculated (isolated molecules, Å, at the energy minimum)

29
C12H13FNPS
H -0.59 -4.59 2.39
F 1.40 2.72 1.20
H 2.12 3.19 -0.96
C 0.97 1.44 1.18
H -1.80 -3.92 -2.02
H -0.27 3.89 0.03
C -1.18 -2.34 -0.90
C -0.29 -2.55 1.34
C 1.22 0.70 2.35
C -0.82 3.41 -0.77
C -0.09 -0.43 0.12
C -0.76 -1.03 -0.97
C 0.15 -1.19 1.30
C -0.94 -3.10 0.27
H 1.61 3.29 -2.66
C 0.81 -0.60 2.40
H 2.38 1.82 -2.06
H 0.99 -1.18 3.30
H -0.97 4.11 -1.59
P 0.04 1.93 -1.46
H -1.80 3.11 -0.41
H -0.95 -0.45 -1.86
H 1.72 1.18 3.18
C 1.70 2.63 -1.80
C 0.34 0.94 0.06
H -1.29 -4.13 0.30
H -1.80 -2.46 -2.83
S 0.02 -3.48 2.81
N -1.90 -2.92 -1.94
SMILES: CP(C)c1c(F)ccc2c(S)cc(N)cc12